One bond to hydrogen stretched or pressed, calculated positions (pm) and forces (nN, ±0.014). Atoms in the order of the SMILES, hydrogens last

molecule,bond,relaxed length (pm),length (pm),"force on H, away from its neighbour (nN)",energy above the relaxed shape (zJ)
CC#C[C@H]1CCC=C[C@H]1S(C)(=O)=O,C5–H19,108.9,100.3,5.894,23

CC#C[C@H]1CCC=C[C@H]1S(C)(=O)=O

atom,x (pm),y (pm),z (pm),Fx (nN),Fy (nN),Fz (nN)
C1,243.9,-256.4,-7.6,-0.057,0.032,-0.038
C2,179.4,-125.4,-2.3,-0.001,0.021,0.000
C3,125.0,-17.9,5.1,0.030,-0.072,0.001
C4,63.8,115.2,6.9,-0.148,0.011,0.002
C5,68.2,175.9,-134.4,-5.309,-0.504,1.645
C6,-8.4,89.0,-233.3,-0.133,-0.019,0.036
C7,-141.9,47.1,-179.1,0.038,-0.019,-0.122
C8,-176.7,60.0,-51.0,-0.033,0.010,0.072
C9,-83.1,116.9,51.5,0.038,-0.039,0.050
S10,-113.8,50.0,215.2,-0.057,-0.042,-0.101
C11,-106.3,-125.9,202.4,-0.007,-0.020,0.081
O12,-7.5,94.3,300.5,0.069,0.032,0.050
O13,-249.8,84.0,246.3,-0.027,0.012,0.019
H14,351.7,-245.7,-16.9,0.040,0.005,-0.003
H15,207.7,-313.9,-92.7,0.009,0.004,0.008
H16,223.4,-313.2,83.0,-0.009,-0.017,0.031
H17,120.3,177.7,76.1,0.011,0.014,0.007
H18,23.3,275.5,-130.0,-0.090,-0.051,0.023
H19,163.6,186.6,-163.3,5.612,0.597,-1.700
H20,-22.7,143.1,-327.0,0.001,0.000,-0.007
H21,50.1,-0.1,-257.7,0.006,0.006,-0.001
H22,-213.6,5.4,-248.8,0.002,-0.006,0.016
H23,-276.1,33.1,-17.6,0.005,0.000,0.000
H24,-110.3,221.1,71.7,-0.003,0.028,0.005
H25,-140.5,-161.9,299.3,0.018,0.022,-0.047
H26,-4.3,-156.3,182.5,0.019,-0.001,-0.005
H27,-173.7,-159.0,123.9,-0.027,-0.004,-0.020